## Enthalpies of isomers (calculated, gas phase, 298.15 K, machine-learned potential, ±1.4 kJ/mol)

### C4H8O3S2

isomer: enthalpy above the lowest of these (kJ/mol)
COCSSCC(=O)O: 0.0
CS[C@@H](O)C(=O)OCS: 11.3
CSCOC(=O)[C@@H](O)S: 17.3

### C8H12S

C#C[C@H]1CC[C@H](S)CC1: 0.0
C=C(C)[C@@H]1C[C@H]1/C=C\S: 42.6
C#CCCSCC1CC1: 126.7

### C14H18O

COC[C@@H]1C=CCC[C@H]1c1ccccc1: 0.0
COC[C@@H]1C=CCC[C@@H]1c1ccccc1: 6.6

### C11H10F3NO

C[C@@H]1C(=O)N[C@H]1c1ccc(C(F)(F)F)cc1: 0.0
C[C@@H]1C(=O)N[C@@H]1c1ccc(C(F)(F)F)cc1: 1.2

### C10H9N

C#CC/C=C/c1ccncc1: 0.0
C#CC/C=C\c1ccncc1: 9.1

### C6H9NO2

CC(=O)C[C@@H](O)CC#N: 0.0
C#CC[C@@H](O)NC(C)=O: 96.2
C#C[C@@H](N)COC(C)=O: 137.5